Electron affinities of radicals (calculated, gas phase, 298.15 K, from a machine-learned potential, ±0.02 eV)

{"radical": "CC(=O)CNc1cccc(C[NH])c1", "anion": "CC(=O)CNc1cccc(C[NH-])c1", "electron_affinity_ev": 1.082}
{"radical": "CC(=O)[CH]Nc1cccc(CN)c1", "anion": "CC(=O)[CH-]Nc1cccc(CN)c1", "electron_affinity_ev": 1.588}
{"radical": "CC(=O)C[N]c1cccc(CN)c1", "anion": "CC(=O)C[N-]c1cccc(CN)c1", "electron_affinity_ev": 2.146}
{"radical": "CSCC([O])CC(C)C", "anion": "CSCC([O-])CC(C)C", "electron_affinity_ev": 2.294}
{"radical": "C=Cc1oc(C(=O)OC)cc1[O]", "anion": "C=Cc1oc(C(=O)OC)cc1[O-]", "electron_affinity_ev": 2.327}
{"radical": "[CH2]C(=O)CNc1cccc(CN)c1", "anion": "[CH2-]C(=O)CNc1cccc(CN)c1", "electron_affinity_ev": 2.380}
{"radical": "O=C(S)[CH]C(F)(F)F", "anion": "O=C(S)[CH-]C(F)(F)F", "electron_affinity_ev": 3.125}
{"radical": "O=C([S])CC(F)(F)F", "anion": "O=C([S-])CC(F)(F)F", "electron_affinity_ev": 3.360}